## Computed conformers (isolated molecules, atoms numbered as in the SMILES, hydrogens last, machine-learned potential, ±0.1 kcal/mol)

### CC(=O)NCC#CS(C)(=O)=O

conformer,shape,ΔE (kcal/mol)
1,C1-C2-N4-C5 -172°; C2-N4-C5-C6 86°,0.00
2,C1-C2-N4-C5 -174°; C2-N4-C5-C6 81°,0.01
3,C1-C2-N4-C5 -175°; C2-N4-C5-C6 85°,0.05
4,C1-C2-N4-C5 -177°; C2-N4-C5-C6 -165°,0.62

### NC[P@@H]c1ccc([N+](=O)[O-])cc1

conformer,shape,ΔE (kcal/mol)
1,H13-N1-C2-P3 63°; N1-C2-P3-C4 -54°; C2-P3-C4-C5 100°; C6-C7-N8-O9 1°,0.00
2,H13-N1-C2-P3 -176°; N1-C2-P3-C4 84°; C2-P3-C4-C5 -63°; C6-C7-N8-O9 -1°,0.57
3,H13-N1-C2-P3 -63°; N1-C2-P3-C4 73°; C2-P3-C4-C5 85°; C6-C7-N8-O9 -179°,0.65
4,H13-N1-C2-P3 -55°; N1-C2-P3-C4 -173°; C2-P3-C4-C5 99°; C6-C7-N8-O9 0°,1.08
5,H13-N1-C2-P3 -74°; N1-C2-P3-C4 67°; C2-P3-C4-C5 82°; C6-C7-N8-O9 -179°,1.25

### OCCC[C@@H](O)[C@@H](O)[C@@H]1CO1

conformer,shape,ΔE (kcal/mol)
1,H12-O1-C2-C3 -176°; O1-C2-C3-C4 -73°; C2-C3-C4-C5 72°; C3-C4-C5-O6 -74°; C4-C5-O6-H20 58°; hydrogen bond O6-H···O1 1.83 Å; hydrogen bond O8-H···O11 2.15 Å,0.00
2,H12-O1-C2-C3 59°; O1-C2-C3-C4 44°; C2-C3-C4-C5 55°; C3-C4-C5-O6 -69°; C4-C5-O6-H20 -3°; hydrogen bond O6-H···O1 1.95 Å; hydrogen bond O8-H···O11 2.15 Å,1.42
3,H12-O1-C2-C3 76°; O1-C2-C3-C4 -69°; C2-C3-C4-C5 65°; C3-C4-C5-O6 -74°; C4-C5-O6-H20 -171°; hydrogen bond O1-H···O6 1.83 Å; hydrogen bond O8-H···O1 1.86 Å,1.77
4,H12-O1-C2-C3 -78°; O1-C2-C3-C4 49°; C2-C3-C4-C5 53°; C3-C4-C5-O6 -63°; C4-C5-O6-H20 -178°; hydrogen bond O1-H···O6 2.03 Å; hydrogen bond O8-H···O11 2.08 Å,2.01
5,H12-O1-C2-C3 -68°; O1-C2-C3-C4 76°; C2-C3-C4-C5 -68°; C3-C4-C5-O6 76°; C4-C5-O6-H20 166°; hydrogen bond O1-H···O6 1.86 Å; hydrogen bond O6-H···O8 2.18 Å,2.07

### OCCC[C@@H](O)[C@@H](O)[C@H]1CO1

conformer,shape,ΔE (kcal/mol)
1,H12-O1-C2-C3 65°; O1-C2-C3-C4 72°; C2-C3-C4-C5 -69°; C3-C4-C5-O6 76°; C4-C5-O6-H20 -63°; hydrogen bond O6-H···O1 1.82 Å,0.00
2,H12-O1-C2-C3 179°; O1-C2-C3-C4 56°; C2-C3-C4-C5 57°; C3-C4-C5-O6 58°; C4-C5-O6-H20 173°; hydrogen bond O6-H···O8 2.25 Å,0.50
3,H12-O1-C2-C3 179°; O1-C2-C3-C4 62°; C2-C3-C4-C5 -180°; C3-C4-C5-O6 64°; C4-C5-O6-H20 69°; hydrogen bond O6-H···O11 2.08 Å; hydrogen bond O8-H···O6 2.09 Å,0.54
4,H12-O1-C2-C3 60°; O1-C2-C3-C4 178°; C2-C3-C4-C5 178°; C3-C4-C5-O6 63°; C4-C5-O6-H20 174°,1.43
5,H12-O1-C2-C3 60°; O1-C2-C3-C4 44°; C2-C3-C4-C5 55°; C3-C4-C5-O6 -69°; C4-C5-O6-H20 -3°; hydrogen bond O6-H···O1 1.96 Å,1.83

### CCN(C=O)CC(=O)O

conformer,shape,ΔE (kcal/mol)
1,C1-C2-N3-C4 109°; C2-N3-C4-O5 -172°; C2-N3-C6-C7 99°; N3-C6-C7-O8 -118°; C6-C7-O9-H18 -1°; hydrogen bond O9-H···O5 1.77 Å,0.00
2,C1-C2-N3-C4 108°; C2-N3-C4-O5 175°; C2-N3-C6-C7 -100°; N3-C6-C7-O8 116°; C6-C7-O9-H18 1°; hydrogen bond O9-H···O5 1.78 Å,0.89
3,C1-C2-N3-C4 -119°; C2-N3-C4-O5 -173°; C2-N3-C6-C7 76°; N3-C6-C7-O8 -1°; C6-C7-O9-H18 -179°,1.08
4,C1-C2-N3-C4 109°; C2-N3-C4-O5 -176°; C2-N3-C6-C7 98°; N3-C6-C7-O8 -9°; C6-C7-O9-H18 -180°,1.43
5,C1-C2-N3-C4 91°; C2-N3-C4-O5 -1°; C2-N3-C6-C7 -72°; N3-C6-C7-O8 -5°; C6-C7-O9-H18 179°,2.20

### FCC1CCC1

conformer,shape,ΔE (kcal/mol)
1,F1-C2-C3-C4 -53°,0.00
2,F1-C2-C3-C4 -169°,0.62